**Vibrations, computed (isolated molecules, harmonic)**

**Cc1ccccc1Nc1ccccc1S, C13H13NS**

Vibrational wavenumbers, cm⁻¹: 40, 46, 80, 110, 149, 173, 192, 207, 237, 279, 328, 386, 398, 443, 453, 461, 521, 534, 548, 583, 604, 661, 705, 731, 738, 758, 763, 790, 855, 873, 881, 900, 931, 959, 961, 991, 995, 1007, 1060, 1066, 1068, 1083, 1139, 1153, 1174, 1177, 1221, 1249, 1270, 1308, 1315, 1323, 1341, 1420, 1444, 1480, 1485, 1490, 1507, 1534, 1539, 1620, 1631, 1643, 1654, 2670, 3039, 3103, 3130, 3173, 3177, 3184, 3192, 3194, 3200, 3208, 3212, 3539
Zero-point energy: 6.118 eV
Entropy at 298.15 K (vibrations below 60 cm^-1 counted as 60): 483.1 J/(mol K)
Rotational constants (GHz): 0.998, 0.338, 0.298

**Cc1ccccc1Nc1ccco1, C11H11NO**

Vibrational wavenumbers, cm⁻¹: 42, 43, 76, 164, 197, 236, 256, 300, 376, 431, 441, 482, 521, 563, 602, 619, 657, 727, 750, 761, 776, 808, 845, 862, 867, 884, 896, 948, 954, 987, 1005, 1029, 1061, 1070, 1107, 1135, 1176, 1186, 1211, 1226, 1266, 1295, 1325, 1334, 1414, 1416, 1465, 1485, 1496, 1522, 1546, 1549, 1640, 1658, 1672, 3019, 3077, 3130, 3172, 3183, 3196, 3208, 3262, 3275, 3289, 3602
Zero-point energy: 5.317 eV
Entropy at 298.15 K (vibrations below 60 cm^-1 counted as 60): 434.8 J/(mol K)
Rotational constants (GHz): 1.793, 0.499, 0.428